Effects of one substituent, computed (isolated molecules, 298.15 K, ±0.5 kcal/mol):

Bond dissociation enthalpy

substituent: molecule; product; bond dissociation enthalpy (kcal/mol)
- cyano: CCCCC#N; [CH3] + [CH2]CCC#N; 90.0
- carbamoyl: CCCCC(N)=O; [CH3] + [CH2]CCC(N)=O; 89.7
- phenyl: CCCCc1ccccc1; [CH3] + [CH2]CCc1ccccc1; 89.5
- ethyl: CCCCCC; [CH3] + [CH2]CCCC; 89.3
- sulfooxy: CCCCOS(=O)(=O)O; [CH3] + [CH2]CCOS(=O)(=O)O; 90.0
- dimethylamino: CCCCN(C)C; [CH3] + [CH2]CCN(C)C; 89.2
- dimethoxyphosphoryloxy: CCCCOP(=O)(OC)OC; [CH3] + [CH2]CCOP(=O)(OC)OC; 89.9
- hydroperoxy: CCCCOO; [CH3] + [CH2]CCOO; 89.4
- cyclopropyl: CCCCC1CC1; [CH3] + [CH2]CCC1CC1; 89.3
- acetyl: CCCCC(C)=O; [CH3] + [CH2]CCC(C)=O; 89.5
- phosphonooxy: CCCCOP(=O)(O)O; [CH3] + [CH2]CCOP(=O)(O)O; 89.8
- diazomethyl: CCCCC=[N+]=[N-]; [CH3] + [CH2]CCC=[N+]=[N-]; 89.4

- mercapto: C#Cc1cccc(S(=O)(=O)NCS)c1; C#Cc1[c]c(S(=O)(=O)NCS)ccc1 + [H]; 115.3
- aminomethyl: C#Cc1cccc(S(=O)(=O)NCCN)c1; C#Cc1[c]c(S(=O)(=O)NCCN)ccc1 + [H]; 115.3
- cyclopropyl: C#Cc1cccc(S(=O)(=O)NCC2CC2)c1; C#Cc1[c]c(S(=O)(=O)NCC2CC2)ccc1 + [H]; 115.3
- isopropyl: C#Cc1cccc(S(=O)(=O)NCC(C)C)c1; C#Cc1[c]c(S(=O)(=O)NCC(C)C)ccc1 + [H]; 115.4
- methylthio: C#Cc1cccc(S(=O)(=O)NCSC)c1; C#Cc1[c]c(S(=O)(=O)NCSC)ccc1 + [H]; 115.4
- nitro: C#Cc1cccc(S(=O)(=O)NC[N+](=O)[O-])c1; C#Cc1[c]c(S(=O)(=O)NC[N+](=O)[O-])ccc1 + [H]; 115.9
- ethynyl: C#CCNS(=O)(=O)c1cccc(C#C)c1; C#CCNS(=O)(=O)c1[c]c(C#C)ccc1 + [H]; 115.3
- cyano: C#Cc1cccc(S(=O)(=O)NCC#N)c1; C#Cc1[c]c(S(=O)(=O)NCC#N)ccc1 + [H]; 115.4
- methyl: C#Cc1cccc(S(=O)(=O)NCC)c1; C#Cc1[c]c(S(=O)(=O)NCC)ccc1 + [H]; 115.4
- chloro: C#Cc1cccc(S(=O)(=O)NCCl)c1; C#Cc1[c]c(S(=O)(=O)NCCl)ccc1 + [H]; 115.4
- acetamido: C#Cc1cccc(S(=O)(=O)NCNC(C)=O)c1; C#Cc1[c]c(S(=O)(=O)NCNC(C)=O)ccc1 + [H]; 115.3
- hydroxy: C#Cc1cccc(S(=O)(=O)NCO)c1; C#Cc1[c]c(S(=O)(=O)NCO)ccc1 + [H]; 115.8

Deprotonation enthalpy

substituent: molecule; product; deprotonation enthalpy (kcal/mol)
- ethynyl: C#CC(CN)CC#N; C#CC(C[NH-])CC#N; 377.4
- 4-nitrophenyl: N#CCC(CN)c1ccc([N+](=O)[O-])cc1; N#CCC(C[NH-])c1ccc([N+](=O)[O-])cc1; 369.7
- H: N#CCCCN; N#CCCC[NH-]; 384.4
- amino: N#CCC(N)CN; N#CCC(N)C[NH-]; 380.3
- 4-pyridyl: N#CCC(CN)c1ccncc1; N#CCC(C[NH-])c1ccncc1; 374.8
- dimethylphosphino: CP(C)C(CN)CC#N; CP(C)C(C[NH-])CC#N; 379.4